# Reaction thermochemistry (calculated, isolated molecules, 298.15 K, machine-learned potential, ±0.6 kcal/mol)

| reaction | type | reaction enthalpy (kcal/mol) | ΔG (kcal/mol) |
| --- | --- | --- | --- |
| C1COCCCSC1 + chlorine, ClCl -> ClC1CCSCCCO1 + hydrogen chloride, Cl | chlorination of a saturated carbon | -31.6 | -31.2 |
| C1COCCCSC1 + chlorine, ClCl -> ClC1CCOCCCS1 + hydrogen chloride, Cl | chlorination of a saturated carbon | -28.4 | -27.6 |
| C1COCCCSC1 + hydrogen peroxide, OO -> O=S1CCCOCCC1 + water, O | oxidation of the sulfur atom with hydrogen peroxide | -51.4 | -49.9 |